**Geometry and vibrations of FC(F)(F)CSCC1CC1, C6H9F3S (calculated, isolated molecules, Å, at the energy minimum)**

Frequencies (harmonic, cm-1): 47, 53, 79, 148, 170, 218, 235, 340, 362, 374, 413, 537, 540, 647, 720, 784, 796, 813, 839, 862, 865, 890, 951, 1009, 1053, 1086, 1112, 1129, 1145, 1162, 1208, 1224, 1263, 1266, 1294, 1312, 1349, 1411, 1458, 1471, 1478, 1517, 3054, 3090, 3109, 3143, 3149, 3152, 3170, 3231, 3244
Zero-point energy: 91.5 kcal/mol
Entropy at 298.15 K (vibrations below 60 cm^-1 counted as 60): 425.6 J/(mol K)
Rotational constants (GHz): 1.816, 0.726, 0.603

19
FC(F)(F)CSCC1CC1
F -2.7807 1.7307 1.0391
C -2.4291 0.8393 0.1003
F -3.5330 0.5141 -0.5702
F -1.6143 1.4749 -0.7539
C -1.7683 -0.3559 0.7395
S -1.2454 -1.6311 -0.4137
C 0.3187 -0.9646 -1.0463
C 1.3694 -0.7295 -0.0010
C 2.5466 0.1363 -0.3545
C 1.5169 0.6345 0.6188
H -0.9294 -0.0083 1.3374
H -2.5018 -0.8129 1.4007
H 0.1306 -0.0555 -1.6158
H 0.6395 -1.7353 -1.7489
H 1.5699 -1.5758 0.6417
H 2.5571 0.5821 -1.3382
H 3.5141 -0.1474 0.0285
H 0.8483 1.4106 0.2756
H 1.7907 0.6938 1.6611